## Reaction thermochemistry (calculated, gas phase, 298.15 K, machine-learned potential, ±3 kJ/mol)

{"reaction": "C1=CC2C(=C1)C=CC2C1CCC1 + BrBr (bromine) -> BrC1C=C2C=CC(C3CCC3)C2C1Br", "type": "addition of bromine to the C=C bond", "reaction_enthalpy_kj_per_mol": -123.2}
{"reaction": "C1=CC2C(=C1)C=CC2C1CCC1 + Cl (hydrogen chloride) -> ClC1CC=C2C=CC(C3CCC3)C21", "type": "addition of hydrogen chloride to the C=C bond", "reaction_enthalpy_kj_per_mol": -60.7}
{"reaction": "C1=CC2C(=C1)C=CC2C1CCC1 + [H][H] (hydrogen) -> C1=CC(C2CCC2)C2CCC=C12", "type": "hydrogenation of the C=C bond", "reaction_enthalpy_kj_per_mol": -113.1}
{"reaction": "C1=CC2C(=C1)C=CC2C1CCC1 + Br (hydrogen bromide) -> BrC1CC2=CC=CC2C1C1CCC1", "type": "addition of hydrogen bromide to the C=C bond", "reaction_enthalpy_kj_per_mol": -63.5}
{"reaction": "CC(=O)Nc1cc(N(C)C)n[nH]1 + ClCl (chlorine) -> CN(C)c1cc(NC(=O)CCl)[nH]n1 + Cl (hydrogen chloride)", "type": "chlorination of a saturated carbon", "reaction_enthalpy_kj_per_mol": -110.5}
{"reaction": "CC(=O)Nc1cc(N(C)C)n[nH]1 + O[N+](=O)[O-] (nitric acid) -> CC(=O)Nc1[nH]nc(N(C)C)c1[N+](=O)[O-] + O (water)", "type": "nitration of the aromatic ring with nitric acid", "reaction_enthalpy_kj_per_mol": -138.8}
{"reaction": "CC(=O)Nc1cc(N(C)C)n[nH]1 + O (water) -> CC(=O)O (acetic acid) + CN(C)c1cc(N)[nH]n1", "type": "hydrolysis of the C(=O)-N bond", "reaction_enthalpy_kj_per_mol": 21.7}
{"reaction": "CC(=O)Nc1cc(N(C)C)n[nH]1 + ClCl (chlorine) -> CC(=O)Nc1cc(N(C)CCl)n[nH]1 + Cl (hydrogen chloride)", "type": "chlorination of a saturated carbon", "reaction_enthalpy_kj_per_mol": -141.0}
{"reaction": "CC(C)(N)CBr + C (methane) -> CC (ethane) + CC(N)CBr", "type": "exchange of groups with methane", "reaction_enthalpy_kj_per_mol": 24.9}
{"reaction": "CC(C)(N)CBr + Cl (hydrogen chloride) -> CC(C)(N)CCl + Br (hydrogen bromide)", "type": "exchange of bromine for chlorine", "reaction_enthalpy_kj_per_mol": 8.9}
{"reaction": "CC(C)(N)CBr + ClCl (chlorine) -> CC(C)(N)C(Cl)Br + Cl (hydrogen chloride)", "type": "chlorination of a saturated carbon", "reaction_enthalpy_kj_per_mol": -110.1}
{"reaction": "CC(C)(N)CBr + ClCl (chlorine) -> CC(N)(CCl)CBr + Cl (hydrogen chloride)", "type": "chlorination of a saturated carbon", "reaction_enthalpy_kj_per_mol": -120.5}
{"reaction": "CCOc1nnc(CN)s1 + ClCl (chlorine) -> CCOc1nnc(C(N)Cl)s1 + Cl (hydrogen chloride)", "type": "chlorination of a saturated carbon", "reaction_enthalpy_kj_per_mol": -133.0}
{"reaction": "CCOc1nnc(CN)s1 + C (methane) -> CCOc1nnc(C)s1 + CN (methylamine)", "type": "exchange of groups with methane", "reaction_enthalpy_kj_per_mol": 17.0}
{"reaction": "CCOc1nnc(CN)s1 + ClCl (chlorine) -> NCc1nnc(OCCCl)s1 + Cl (hydrogen chloride)", "type": "chlorination of a saturated carbon", "reaction_enthalpy_kj_per_mol": -109.3}